Reaction enthalpies from bond strengths, calculated (gas phase, 298.15 K, bond dissociation enthalpies in kJ/mol, ±2 kJ/mol)

C=CCC=CCC#N + ammonia (N) → N#CN + C=CCC=CC
Broken: C-C in C=CCC=CCC#N 443, N-H in ammonia (N) 449
Formed: C-N in N#CN 489, C-H in C=CCC=CC 365
ΔH = 892 - 854 = 38 kJ/mol

C=CCC=CCC(C)(C)C + chlorine (ClCl) → C=CCCl + CC(C)(C)CC=CCl
Broken: C-C in C=CCC=CCC(C)(C)C 362, Cl-Cl in chlorine (ClCl) 242
Formed: C-Cl in C=CCCl 290, C-Cl in CC(C)(C)CC=CCl 402
ΔH = 604 - 692 = -88 kJ/mol